Calculated reaction energies (gas phase, 298.15 K, ±0.03 eV)

reaction	type	ΔH (eV)
C=CCOC(S)C=C + chlorine (ClCl) -> C=CC(S)OC(Cl)C=C + hydrogen chloride (Cl)	chlorination of a saturated carbon	-1.422
C=CCOC(S)C=C + hydrogen bromide (Br) -> C=CC(S)OCCCBr	addition of hydrogen bromide to the C=C bond	-0.750
C=CCOC(S)C=C + hydrogen bromide (Br) -> C=CCOC(S)C(C)Br	addition of hydrogen bromide to the C=C bond	-0.803
C=CCOC(S)C=C + 1,3-butadiene (C=CC=C) -> C=CCOC(S)C1CC=CCC1	Diels-Alder reaction with 1,3-butadiene	-1.745
C=CCOC(S)C=C + hydrogen chloride (Cl) -> C=CC(S)OCC(C)Cl	addition of hydrogen chloride to the C=C bond	-0.733
C=CCOC(S)C=C + methane (C) -> ethylene (C=C) + C=CCOC(C)S	exchange of groups with methane	0.165
C=CCOC(S)C=C + bromine (BrBr) -> C=CCOC(S)C(Br)CBr	addition of bromine to the C=C bond	-1.141
C=CCOC(S)C=C + 1,3-butadiene (C=CC=C) -> C=CC(S)OCC1CC=CCC1	Diels-Alder reaction with 1,3-butadiene	-1.760